**Geometry (computed, isolated molecules, Å, at the energy minimum)**

C=C(CO)N(C(C)=O)c1cc(C(=O)O)nnn1, C9H10N4O4:

Rotational constants (GHz): 0.858, 0.307, 0.251

27
C9H10N4O4
C 0.95 -0.51 2.50
C 0.96 -1.00 1.26
C 2.04 -1.90 0.72
O 2.49 -1.52 -0.55
N -0.13 -0.65 0.37
C -1.23 -1.51 0.21
C -1.28 -2.69 1.15
O -2.08 -1.30 -0.62
C -0.01 0.52 -0.36
C -1.07 1.21 -0.96
C -0.71 2.39 -1.56
C -1.75 3.27 -2.22
O -2.91 2.98 -2.24
O -1.25 4.38 -2.75
N 0.54 2.85 -1.59
N 1.50 2.16 -1.03
N 1.24 1.02 -0.42
H 0.14 0.12 2.85
H 1.76 -0.73 3.17
H 2.85 -1.92 1.46
H 1.66 -2.92 0.61
H 2.57 -0.56 -0.56
H -0.39 -3.31 1.07
H -1.36 -2.35 2.18
H -2.16 -3.27 0.88
H -2.09 0.86 -0.96
H -0.29 4.38 -2.59

COc1nc(NN(C(=O)O)/C(Cl)=C/OC(C)C)oc1F, C10H13ClFN3O5:

Rotational constants (GHz): 0.342, 0.202, 0.166

33
C10H13ClFN3O5
C 3.40 -3.46 -1.35
O 2.92 -3.68 -0.03
C 1.73 -3.14 0.23
N 0.74 -2.93 -0.74
C -0.25 -2.45 -0.07
N -1.52 -2.16 -0.56
N -1.98 -0.89 -0.15
C -3.31 -0.82 0.30
O -3.86 0.23 0.49
O -3.86 -2.01 0.55
C -1.37 0.24 -0.73
Cl -1.54 0.42 -2.44
C -0.70 1.11 0.03
O -0.11 2.20 -0.48
C 0.24 3.20 0.50
C -1.01 3.91 0.98
C 1.22 4.12 -0.18
O -0.05 -2.30 1.25
C 1.24 -2.74 1.41
F 1.71 -2.67 2.63
H 3.44 -2.39 -1.57
H 2.76 -3.95 -2.08
H 4.40 -3.88 -1.38
H -1.50 -2.23 -1.58
H -3.22 -2.69 0.29
H -0.64 0.93 1.09
H 0.73 2.69 1.34
H -1.49 4.41 0.14
H -0.76 4.64 1.74
H -1.73 3.21 1.41
H 1.54 4.89 0.52
H 2.09 3.57 -0.53
H 0.74 4.60 -1.03

COc1nc(NN(C(=O)O)/C(Cl)=C\OC(C)C)oc1F, C10H13ClFN3O5:

Rotational constants (GHz): 0.419, 0.227, 0.208

33
C10H13ClFN3O5
C 3.42 -1.73 -1.82
O 2.93 -0.53 -1.22
C 1.63 -0.29 -1.47
N 0.63 -1.24 -1.33
C -0.45 -0.58 -1.56
N -1.76 -1.06 -1.58
N -2.54 -0.51 -0.54
C -3.77 0.07 -0.88
O -4.56 0.42 -0.05
O -3.96 0.22 -2.20
C -2.32 -0.96 0.76
Cl -3.16 -2.41 1.25
C -1.42 -0.41 1.58
O -0.73 0.68 1.21
C 0.24 1.14 2.18
C 1.45 0.22 2.20
C 0.59 2.55 1.77
O -0.29 0.72 -1.84
C 1.05 0.88 -1.77
F 1.50 2.10 -1.95
H 2.84 -2.59 -1.49
H 3.37 -1.65 -2.91
H 4.45 -1.83 -1.51
H -1.75 -2.08 -1.51
H -3.19 -0.16 -2.65
H -1.24 -0.82 2.56
H -0.25 1.15 3.16
H 2.15 0.56 2.96
H 1.95 0.24 1.24
H 1.16 -0.80 2.43
H -0.30 3.18 1.75
H 1.30 2.98 2.48
H 1.04 2.56 0.78